## Geometry, computed (gas phase, Å, at the energy minimum)

20
C6H11NO2
H -3.0969 -2.0560 1.1398
H 1.1572 1.6179 -2.1303
H -0.9335 0.2341 -2.0624
H 1.5004 2.0368 0.1395
H 0.1663 -0.9934 1.9065
O -2.1558 -1.9833 0.9369
O -2.9382 -0.1092 -0.0043
H -0.1494 -1.5030 -0.4707
C 1.6641 0.1307 0.8203
H -0.9163 1.4324 -0.7817
C -2.0068 -0.8262 0.2540
C 0.2132 -0.1849 1.1764
C -0.5657 -0.5655 -0.0900
H -0.2517 0.6975 1.6261
C 1.0503 0.8063 -1.4119
C -0.4254 0.5261 -1.1420
H 2.2076 0.4566 1.7065
H 1.5137 -0.0786 -1.8578
H 2.1504 -0.7811 0.4620
N 1.8165 1.1427 -0.2168
SMILES: O=C(O)C1CCNCC1

10
C3H2N2O2S
N -1.0586 0.3266 0.5820
H -1.7101 -0.7457 2.2641
O -0.6957 2.0168 -1.4914
C 0.0116 0.2250 -0.2437
C 0.9174 -0.7624 -0.0009
N 0.1569 1.1623 -1.3506
S 0.3975 -1.6369 1.3631
C -0.9787 -0.6063 1.4844
O 1.1448 1.0076 -2.0596
H 1.8149 -0.9871 -0.5475
SMILES: O=[N+]([O-])c1cscn1

23
C8H6N6O3
N 2.1919 -0.1350 -2.5322
H -1.0124 -2.5523 3.4238
N 0.7804 1.3271 -1.2949
H -2.1337 4.0350 2.1994
O 1.8897 -3.5140 -1.5966
H 3.0092 -2.4956 -2.9432
C 0.3176 0.2984 -0.5898
N -0.6619 0.6258 0.3526
C 1.6893 1.0544 -2.2320
N -0.3227 -1.1696 1.9143
C -1.0442 -0.2584 1.3414
H 2.0543 1.8999 -2.7987
C 1.7038 -1.1528 -1.8087
C -1.1682 1.9439 0.3637
H 0.4100 -1.8618 -0.2587
N -2.4338 -1.2183 2.7237
N -1.4205 2.4785 1.4867
O -1.9892 3.7361 1.2989
C 2.2505 -2.5028 -2.1463
O -2.3127 -0.2177 1.7448
C 0.7570 -1.0080 -0.8152
H -1.3114 2.4256 -0.5919
C -1.2431 -1.7384 2.7591
SMILES: O=Cc1cc(N(/C=N/O)c2ncno2)ncn1

21
C9H7NO3S
H 3.9612 0.3574 -2.0897
C 3.1243 -0.3068 -1.9448
O -0.8296 1.3668 -1.6468
C -1.5430 -0.0167 1.3303
O -0.2307 2.3226 0.2112
C -2.2099 1.0515 2.0423
S 1.6037 -2.3660 -2.0688
C -0.1959 -1.1399 -0.4183
H -3.0734 -0.2206 3.4906
C 1.0673 -1.0185 -1.1474
H -2.0915 2.0657 1.6894
N -0.5982 1.3566 -0.4469
H -1.6805 -1.0268 1.6987
H -3.4653 1.5788 3.6567
C 3.0410 -1.5590 -2.4962
C -2.9577 0.7900 3.1227
O -0.7447 -2.2154 -0.2646
C -0.7876 0.0752 0.2265
C 1.9860 0.0075 -1.1692
H 3.7605 -2.0439 -3.1344
H 1.8641 0.9415 -0.6412
SMILES: C=C/C=C(/C(=O)c1cccs1)[N+](=O)[O-]

19
C8H8ClNO
C -0.5069 0.0380 1.1090
H 0.3441 2.4512 -0.1733
C -0.1220 2.0184 -1.0612
C 0.1329 -0.3658 -0.0630
H -0.4052 -2.8852 2.8265
H -0.2762 2.4559 -3.0274
O 0.9153 0.2086 -2.2127
C 0.5786 -1.6820 -0.1926
Cl -1.4844 -0.3785 3.5866
H -0.8643 1.0481 1.2403
C -0.2497 -2.1912 2.0140
N 0.1407 2.8666 -2.2017
C 0.3870 -2.5861 0.8409
C -0.6901 -0.8807 2.1334
H -1.1956 2.0023 -0.8609
H 1.1352 2.8772 -2.3886
H 1.0699 -1.9714 -1.1097
C 0.3593 0.5798 -1.2002
H 0.7314 -3.6052 0.7407
SMILES: NCC(=O)c1cccc(Cl)c1

43
C13H19N3O6S2
H -3.7136 1.9037 -0.2806
H -1.6826 1.9439 1.9441
C -2.5088 1.4427 1.4201
C 1.3132 -0.2366 -0.1287
N -0.6273 -1.0648 4.0781
S -0.4509 -2.1531 1.5871
H 3.1155 -1.0973 -5.2653
S 3.6948 -2.5965 -1.9170
O -0.5463 -1.5705 5.3459
H -0.5881 -0.8789 -0.8625
C -3.9217 3.0062 2.4836
O 1.7774 -0.9441 -1.1802
H -4.7679 3.0332 3.1634
C -2.6692 2.0197 0.0061
H -0.0153 1.3848 -1.6563
H -0.2132 2.0230 -0.0209
H -0.1652 0.1769 1.9577
H -4.1603 3.6036 1.6004
H -2.4156 3.0843 -0.0103
H 3.4315 0.9675 -3.9383
H 4.6096 -1.1748 -4.3229
C -0.4687 -2.1072 3.3150
H 3.6748 -0.8039 -0.3700
C -2.2435 -0.0560 1.4126
O 2.0043 0.2957 0.6980
H 3.3905 -3.3315 -4.1277
O -3.6954 1.6490 2.1636
C 3.5217 -1.1676 -4.2538
H -3.0480 3.4399 2.9797
C 3.2105 -0.9618 -1.3381
H -2.8361 -0.5502 0.6420
C -0.7635 -0.3867 1.2400
C 3.0375 -2.4498 -3.5969
N -0.2934 -3.2654 4.0591
C -0.5457 1.2435 -0.7131
H 1.9484 -2.4861 -3.5607
C 3.0693 0.0532 -3.4767
O 3.5928 0.0891 -2.1470
C -0.1963 -0.1437 -0.1573
O -1.9240 1.3384 -0.9847
H 1.9773 0.0918 -3.4377
N -0.3385 -2.9350 5.2678
H -2.5700 -0.4287 2.3823
SMILES: CO[C@@H]1COC[C@@H](C(=O)O[C@@H]2OCCCS2)[C@H](Sc2nnon2)C1